## Computed effects of one substituent (isolated molecules, 298.15 K, ±2 kJ/mol)

### Bond dissociation enthalpy

substituent,molecule,product,bond dissociation enthalpy (kJ/mol)
bromo,NC(CBr)Cc1ccccc1,N[CH]CBr + [CH2]c1ccccc1,277.1
methylsulfonyl,CS(=O)(=O)CC(N)Cc1ccccc1,CS(=O)(=O)C[CH]N + [CH2]c1ccccc1,285.2
nitro,NC(Cc1ccccc1)C[N+](=O)[O-],N[CH]C[N+](=O)[O-] + [CH2]c1ccccc1,288.1
acetoxy,CC(=O)OCC(N)Cc1ccccc1,CC(=O)OC[CH]N + [CH2]c1ccccc1,288.5
chloro,NC(CCl)Cc1ccccc1,N[CH]CCl + [CH2]c1ccccc1,290.8
methylthio,CSCC(N)Cc1ccccc1,CSC[CH]N + [CH2]c1ccccc1,292.2
dimethylamino,CN(C)CC(N)Cc1ccccc1,CN(C)C[CH]N + [CH2]c1ccccc1,292.2
fluoro,NC(CF)Cc1ccccc1,N[CH]CF + [CH2]c1ccccc1,296.0
benzyl,NC(CCc1ccccc1)Cc1ccccc1,N[CH]CCc1ccccc1 + [CH2]c1ccccc1,299.3
cyclopropyl,NC(Cc1ccccc1)CC1CC1,N[CH]CC1CC1 + [CH2]c1ccccc1,299.7
formyl,NC(CC=O)Cc1ccccc1,N[CH]CC=O + [CH2]c1ccccc1,300.0
acetyl,CC(=O)CC(N)Cc1ccccc1,CC(=O)C[CH]N + [CH2]c1ccccc1,300.6
H,CC(N)Cc1ccccc1,C[CH]N + [CH2]c1ccccc1,300.6
methyl,CCC(N)Cc1ccccc1,CC[CH]N + [CH2]c1ccccc1,300.6
vinyl,C=CCC(N)Cc1ccccc1,C=CC[CH]N + [CH2]c1ccccc1,300.8
methoxy,COCC(N)Cc1ccccc1,COC[CH]N + [CH2]c1ccccc1,301.3
ethyl,CCCC(N)Cc1ccccc1,CCC[CH]N + [CH2]c1ccccc1,301.6
cyano,N#CCC(N)Cc1ccccc1,N#CC[CH]N + [CH2]c1ccccc1,303.1
phenyl,NC(Cc1ccccc1)Cc1ccccc1,N[CH]Cc1ccccc1 + [CH2]c1ccccc1,303.3
hydroxy,NC(CO)Cc1ccccc1,N[CH]CO + [CH2]c1ccccc1,305.7

substituent,molecule,product,bond dissociation enthalpy (kJ/mol)
vinyl,C=CCC(C)(C)C#N,[CH2]C=C + C[C](C)C#N,272.8
ethynyl,C#CCC(C)(C)C#N,C#C[CH2] + C[C](C)C#N,285.9
dimethylamino,CN(C)CC(C)(C)C#N,[CH2]N(C)C + C[C](C)C#N,293.2
cyano,CC(C)(C#N)CC#N,C[C](C)C#N + [CH2]C#N,299.6
acetyl,CC(=O)CC(C)(C)C#N,[CH2]C(C)=O + C[C](C)C#N,302.6
carboxy,CC(C)(C#N)CC(=O)O,C[C](C)C#N + [CH2]C(=O)O,310.0
methoxycarbonyl,COC(=O)CC(C)(C)C#N,[CH2]C(=O)OC + C[C](C)C#N,311.1
tert-butyl,CC(C)(C)CC(C)(C)C#N,[CH2]C(C)(C)C + C[C](C)C#N,315.5
cyclopropyl,CC(C)(C#N)CC1CC1,C[C](C)C#N + [CH2]C1CC1,321.8
chloro,CC(C)(C#N)CCl,C[C](C)C#N + [CH2]Cl,322.7
hydroxy,CC(C)(C#N)CO,C[C](C)C#N + [CH2]O,323.9
isopropyl,CC(C)CC(C)(C)C#N,[CH2]C(C)C + C[C](C)C#N,326.4
bromo,CC(C)(C#N)CBr,C[C](C)C#N + [CH2]Br,327.1
acetoxy,CC(=O)OCC(C)(C)C#N,[CH2]OC(C)=O + C[C](C)C#N,328.1
methyl,CCC(C)(C)C#N,[CH2]C + C[C](C)C#N,330.6
hydroxymethyl,CC(C)(C#N)CCO,C[C](C)C#N + [CH2]CO,331.5
ethyl,CCCC(C)(C)C#N,[CH2]CC + C[C](C)C#N,331.9
methylsulfonyl,CC(C)(C#N)CS(C)(=O)=O,C[C](C)C#N + [CH2]S(C)(=O)=O,332.8
benzyl,CC(C)(C#N)CCc1ccccc1,C[C](C)C#N + [CH2]Cc1ccccc1,334.8
fluoro,CC(C)(C#N)CF,C[C](C)C#N + [CH2]F,337.5

### Hydrogenation of the C=O bond with [H][H]

substituent,molecule,product,reaction enthalpy (kJ/mol)
bromo,O=C(CBr)CCO,OCCC(O)CBr,-73.7
fluoro,O=C(CF)CCO,OCCC(O)CF,-70.8
trifluoromethyl,O=C(CCO)CC(F)(F)F,OCCC(O)CC(F)(F)F,-70.2
carbamoyl,NC(=O)CC(=O)CCO,NC(=O)CC(O)CCO,-68.9
dimethylamino,CN(C)CC(=O)CCO,CN(C)CC(O)CCO,-67.3
methylsulfinyl,CS(=O)CC(=O)CCO,CS(=O)CC(O)CCO,-67.0
2-thienyl,O=C(CCO)Cc1cccs1,OCCC(O)Cc1cccs1,-64.0
cyanomethyl,N#CCCC(=O)CCO,N#CCCC(O)CCO,-63.8
4-cyanophenyl,N#Cc1ccc(CC(=O)CCO)cc1,N#Cc1ccc(CC(O)CCO)cc1,-62.7
difluoromethyl,O=C(CCO)CC(F)F,OCCC(O)CC(F)F,-60.6
vinyl,C=CCC(=O)CCO,C=CCC(O)CCO,-54.9
H,CC(=O)CCO,CC(O)CCO,-54.1
isopropyl,CC(C)CC(=O)CCO,CC(C)CC(O)CCO,-53.3
methyl,CCC(=O)CCO,CCC(O)CCO,-51.2
dihydroxyboryl,O=C(CCO)CB(O)O,OCCC(O)CB(O)O,-46.2